**Computed bond dissociation enthalpy by substituent (gas phase, 298.15 K, from a machine-learned potential, ±2 kJ/mol)**

substituent	molecule	product	bond dissociation enthalpy (kJ/mol)
hydroxymethyl	N#CC(CO)NC(=O)c1ccccc1	N#CC(CO)NC(=O)c1c[c]ccc1 + [H]	472
aminomethyl	N#CC(CN)NC(=O)c1ccccc1	N#CC(CN)NC(=O)c1c[c]ccc1 + [H]	472
tert-butyl	CC(C)(C)C(C#N)NC(=O)c1ccccc1	CC(C)(C)C(C#N)NC(=O)c1c[c]ccc1 + [H]	473
cyclopropyl	N#CC(NC(=O)c1ccccc1)C1CC1	N#CC(NC(=O)c1c[c]ccc1)C1CC1 + [H]	473
phenyl	N#CC(NC(=O)c1ccccc1)c1ccccc1	N#CC(NC(=O)c1c[c]ccc1)c1ccccc1 + [H]	473
ethyl	CCC(C#N)NC(=O)c1ccccc1	CCC(C#N)NC(=O)c1c[c]ccc1 + [H]	473
acetamido	CC(=O)NC(C#N)NC(=O)c1ccccc1	CC(=O)NC(C#N)NC(=O)c1c[c]ccc1 + [H]	473
methyl	CC(C#N)NC(=O)c1ccccc1	CC(C#N)NC(=O)c1c[c]ccc1 + [H]	473
acetyl	CC(=O)C(C#N)NC(=O)c1ccccc1	CC(=O)C(C#N)NC(=O)c1c[c]ccc1 + [H]	473
dimethylamino	CN(C)C(C#N)NC(=O)c1ccccc1	CN(C)C(C#N)NC(=O)c1c[c]ccc1 + [H]	473
methylthio	CSC(C#N)NC(=O)c1ccccc1	CSC(C#N)NC(=O)c1c[c]ccc1 + [H]	473
isopropyl	CC(C)C(C#N)NC(=O)c1ccccc1	CC(C)C(C#N)NC(=O)c1c[c]ccc1 + [H]	473
carbamoyl	N#CC(NC(=O)c1ccccc1)C(N)=O	N#CC(NC(=O)c1c[c]ccc1)C(N)=O + [H]	473
acetoxy	CC(=O)OC(C#N)NC(=O)c1ccccc1	CC(=O)OC(C#N)NC(=O)c1c[c]ccc1 + [H]	473
formyl	N#CC(C=O)NC(=O)c1ccccc1	N#CC(C=O)NC(=O)c1c[c]ccc1 + [H]	473
H	N#CCNC(=O)c1ccccc1	N#CCNC(=O)c1c[c]ccc1 + [H]	473
ethynyl	C#CC(C#N)NC(=O)c1ccccc1	C#CC(C#N)NC(=O)c1c[c]ccc1 + [H]	473
methoxy	COC(C#N)NC(=O)c1ccccc1	COC(C#N)NC(=O)c1c[c]ccc1 + [H]	473
vinyl	C=CC(C#N)NC(=O)c1ccccc1	C=CC(C#N)NC(=O)c1c[c]ccc1 + [H]	473
methoxycarbonyl	COC(=O)C(C#N)NC(=O)c1ccccc1	COC(=O)C(C#N)NC(=O)c1c[c]ccc1 + [H]	473
mercapto	N#CC(S)NC(=O)c1ccccc1	N#CC(S)NC(=O)c1c[c]ccc1 + [H]	473
carboxy	N#CC(NC(=O)c1ccccc1)C(=O)O	N#CC(NC(=O)c1c[c]ccc1)C(=O)O + [H]	473
hydroxy	N#CC(O)NC(=O)c1ccccc1	N#CC(O)NC(=O)c1c[c]ccc1 + [H]	474
chloro	N#CC(Cl)NC(=O)c1ccccc1	N#CC(Cl)NC(=O)c1c[c]ccc1 + [H]	474
fluoro	N#CC(F)NC(=O)c1ccccc1	N#CC(F)NC(=O)c1c[c]ccc1 + [H]	474
methylsulfonyl	CS(=O)(=O)C(C#N)NC(=O)c1ccccc1	CS(=O)(=O)C(C#N)NC(=O)c1c[c]ccc1 + [H]	474
cyano	N#CC(C#N)NC(=O)c1ccccc1	N#CC(C#N)NC(=O)c1c[c]ccc1 + [H]	474
trifluoromethyl	N#CC(NC(=O)c1ccccc1)C(F)(F)F	N#CC(NC(=O)c1c[c]ccc1)C(F)(F)F + [H]	474
bromo	N#CC(Br)NC(=O)c1ccccc1	N#CC(Br)NC(=O)c1c[c]ccc1 + [H]	474
amino	N#CC(N)NC(=O)c1ccccc1	N#CC(N)NC(=O)c1c[c]ccc1 + [H]	474
nitro	N#CC(NC(=O)c1ccccc1)[N+](=O)[O-]	N#CC(NC(=O)c1c[c]ccc1)[N+](=O)[O-] + [H]	474